Computed bonds broken and formed (isolated molecules, 298.15 K, bond dissociation enthalpies in kJ/mol, ±1.9 kJ/mol)

COCCCl + Br → COC(Br)CCl + [H][H]: ΔH 37 kJ/mol
  broken: C-H in COCCCl 388, Br-H in Br 365
  formed: C-Br in COC(Br)CCl 281, H-H in [H][H] 435

CC(=O)CNC(=O)CF + Br → CC(=O)CBr + NC(=O)CF: ΔH 15 kJ/mol
  broken: C-N in CC(=O)CNC(=O)CF 399, Br-H in Br 365
  formed: C-Br in CC(=O)CBr 262, N-H in NC(=O)CF 487